# Bond dissociation enthalpy by substituent, calculated (gas phase, 298.15 K, ±0.5 kcal/mol)

substituent: molecule, product, bond dissociation enthalpy (kcal/mol)
oxiranyl: O=CN(CCO)CC1CO1, O=CN([CH]CO)CC1CO1 + [H], 92.0
vinyl: C=CCN(C=O)CCO, C=CCN([CH]CO)C=O + [H], 93.7
2-thienyl: O=CN(CCO)Cc1cccs1, O=CN([CH]CO)Cc1cccs1 + [H], 94.6
H: CN(C=O)CCO, CN([CH]CO)C=O + [H], 95.2
2-oxopropyl: CC(=O)CCN(C=O)CCO, CC(=O)CCN([CH]CO)C=O + [H], 95.4
acetoxy: CC(=O)OCN(C=O)CCO, CC(=O)OCN([CH]CO)C=O + [H], 95.6

carbamoyl: NC(=O)CNCBr, [NH]CC(N)=O + [CH2]Br, 85.8
amino: NCNCBr, [NH]CN + [CH2]Br, 87.5
ethyl: CCCNCBr, CCC[NH] + [CH2]Br, 87.9
formyl: O=CCNCBr, [NH]CC=O + [CH2]Br, 88.1
methyl: CCNCBr, CC[NH] + [CH2]Br, 88.2
cyano: N#CCNCBr, N#CC[NH] + [CH2]Br, 88.3
cyclopropyl: BrCNCC1CC1, [CH2]Br + [NH]CC1CC1, 88.7
benzyl: BrCNCCc1ccccc1, [CH2]Br + [NH]CCc1ccccc1, 89.1

propynyl: CC#CC(OC(C)=O)c1ccccc1, CC#C[C](OC(C)=O)c1ccccc1 + [H], 80.2
4-fluorophenyl: CC(=O)OC(c1ccccc1)c1ccc(F)cc1, CC(=O)O[C](c1ccccc1)c1ccc(F)cc1 + [H], 84.5
methoxycarbonyl: COC(=O)C(OC(C)=O)c1ccccc1, COC(=O)[C](OC(C)=O)c1ccccc1 + [H], 85.7
H: CC(=O)OCc1ccccc1, CC(=O)O[CH]c1ccccc1 + [H], 86.2
dimethylamino: CC(=O)OC(c1ccccc1)N(C)C, CC(=O)O[C](c1ccccc1)N(C)C + [H], 87.8
methyl: CC(=O)OC(C)c1ccccc1, C[C](OC(C)=O)c1ccccc1 + [H], 88.5
methoxymethyl: COCC(OC(C)=O)c1ccccc1, COC[C](OC(C)=O)c1ccccc1 + [H], 89.9
fluoromethyl: CC(=O)OC(CF)c1ccccc1, CC(=O)O[C](CF)c1ccccc1 + [H], 91.4